Six-legged bug cut from table salt, Na21Cl21, heated, 1.5 ps at each temperature, calculated

temperature (K),bonds left from before heating,pieces,outcome
300,100%,1,bends but holds
700,90%,1,bends but holds
1100,80%,1,rearranges
1600,56%,1,loses its order
2200,28%,2,loses its order and sheds a piece

Pieces at the end of 2200 K: Na17Cl17 and Na4Cl4

Relaxed (Å):
Na (-0.54, -2.01, -0.72); Cl (-1.48, -2.81, 1.71); Cl (-0.60, 0.62, 0.16); Na (-1.45, -0.34, 2.55); Na (-0.89, 3.12, 1.04); Cl (-2.00, 2.13, 3.38); Cl (0.22, -10.12, 4.11); Na (-1.68, -10.02, 2.50); Cl (-1.65, -7.63, 1.68); Na (0.48, -7.68, 3.33); Na (-0.65, -5.33, 0.84); Cl (1.47, -5.41, 2.60); Cl (-0.17, -4.48, -1.61); Na (1.00, -2.88, 2.74); Cl (0.81, -0.94, -3.08); Na (0.48, 1.51, -2.08); Cl (1.04, -0.34, 3.66); Na (0.52, 2.16, 4.37); Cl (0.09, 4.06, -1.36); Na (1.10, 5.67, 2.90); Cl (0.36, 4.66, 5.24); Cl (-1.47, 5.65, 1.89); Na (-2.02, 4.60, 4.22); Cl (2.06, 6.74, 0.71); Na (-0.27, 6.43, -0.31); Na (2.05, -3.30, -2.13); Cl (2.08, -2.10, 0.38); Na (3.31, -0.32, -3.13); Cl (3.17, 1.74, -1.49); Na (2.01, 0.45, 1.19); Na (2.65, 4.32, -0.30); Cl (1.86, 3.07, 2.12); Cl (4.62, -2.40, -2.40); Na (4.64, -1.99, 0.16); Na (5.68, 1.90, -0.55); Cl (4.93, 0.27, 1.57); Na (4.50, 2.86, 2.68); Cl (8.22, 1.81, 0.19); Na (7.42, 0.77, 2.43); Cl (6.91, 2.94, 3.75); Cl (5.22, 4.27, 0.51); Na (7.64, 4.03, 1.48)